Geometry, computed (gas phase, Å, at the energy minimum)

30
C10H11N5O2S2
H 3.67 -4.69 -2.68
N 1.72 -4.98 -3.06
H -4.04 2.78 3.70
C -1.09 2.45 1.17
N -2.19 0.83 -0.08
C 1.54 -1.24 -0.96
N 2.66 -0.72 -0.48
H 1.13 -5.07 -2.24
H 1.17 -4.57 -3.80
C 1.50 -2.41 -1.74
C -2.39 2.86 1.28
H -2.37 3.23 4.20
H 0.55 -2.78 -2.11
O -4.26 4.59 1.59
C 0.23 0.58 0.07
C -1.02 1.27 0.38
S -3.00 4.24 2.17
N 3.82 -1.32 -0.74
N 2.82 -4.16 -2.79
C 2.70 -3.03 -2.01
C 0.28 -0.55 -0.65
C -3.31 3.58 3.78
H -3.71 4.40 4.37
H -0.25 2.96 1.61
H 4.83 -2.85 -1.64
H 1.14 1.01 0.46
H -0.63 -0.98 -1.04
O -1.94 5.20 2.28
C 3.85 -2.43 -1.47
S -3.40 1.80 0.41
SMILES: CS(=O)(=O)c1cc(/C=C/c2cc(NN)cnn2)ns1

30
C10H11N5O2S2
C 1.54 -0.53 1.67
N -0.77 2.49 -0.98
C -3.42 0.34 0.33
H -0.35 1.38 1.23
H -2.67 1.92 -1.53
O 0.56 0.10 -2.60
S 1.92 -0.25 -2.29
H -0.80 3.46 -1.23
N 2.79 -0.07 1.78
C -1.54 -0.23 2.09
C 2.06 -0.32 -0.55
C -0.54 -0.69 3.07
O 3.00 0.55 -2.76
H -4.23 0.51 -0.37
H 0.12 -1.09 0.05
H 2.11 -1.90 -3.89
C 2.18 -1.91 -2.81
S 3.44 0.21 0.30
N -3.64 -0.60 1.23
H 1.40 -1.09 3.74
C 0.79 -0.79 2.90
H -0.96 -0.99 4.02
C -2.24 1.09 0.25
N -2.09 2.06 -0.72
H 3.17 -2.23 -2.49
H 1.40 -2.54 -2.38
H -0.36 1.94 -1.73
C 1.09 -0.72 0.33
C -1.28 0.82 1.20
N -2.69 -0.91 2.12
SMILES: CS(=O)(=O)c1cc(/C=C\c2cc(NN)cnn2)ns1

28
C11H12ClNO3
H 2.25 -0.01 0.23
C 0.56 1.17 0.81
Cl -1.07 -3.49 -2.06
H 1.88 0.26 -2.19
C -0.74 2.07 -1.04
C -0.28 -1.57 1.43
H -1.27 -1.15 -0.37
H -1.20 2.39 1.02
C -0.18 -2.99 -0.59
C 1.41 0.59 -0.12
H 1.64 0.39 2.48
H 0.05 -3.90 -0.03
N -0.13 1.57 -3.33
C 0.12 1.48 -1.96
C 1.20 0.73 -1.49
C 0.74 0.98 2.29
H -0.66 2.38 -3.61
O -0.89 0.55 4.00
O 0.83 -1.89 1.75
H 0.84 1.92 2.82
O -1.04 -0.72 2.18
H -1.58 2.65 -1.39
H 0.75 -2.53 -0.91
C -1.02 -2.03 0.22
H -1.96 -2.48 0.53
C -0.42 0.26 2.95
C -0.52 1.92 0.32
H 0.68 1.44 -3.92
SMILES: Nc1ccc(CC(=O)OC(=O)CCCl)cc1

18
C5H10NOP
C -1.32 0.77 -1.56
H 2.20 -0.34 1.85
H -0.72 -1.97 -0.78
C -1.65 -1.70 -0.27
N 2.84 2.53 0.71
H 0.03 1.40 1.05
H -0.18 -0.13 1.93
H 2.93 -0.60 0.26
O 0.95 -0.25 0.20
H -2.50 -1.98 -0.90
H -2.15 0.57 -2.25
C 2.19 -0.02 0.80
H -1.72 -2.27 0.66
H -0.41 0.32 -1.96
C -0.13 0.32 0.93
P -1.75 0.09 0.09
H -1.19 1.85 -1.49
C 2.57 1.41 0.75
SMILES: CP(C)COCC#N